A distorted molecule, calculated positions (Å) and forces (kcal/mol/Å, ±0.2). Atoms in the order of the SMILES, hydrogens last

**C#CC/C=C\C=C/OC(C)=O**

Energy above the relaxed shape: 33.4 kcal/mol

atom	x (Å)	y (Å)	z (Å)	Fx (kcal/mol/Å)	Fy (kcal/mol/Å)	Fz (kcal/mol/Å)
C1	0.107	-1.440	4.934	74.3	14.2	174.8
C2	-0.325	-1.464	3.866	-60.6	-2.5	-132.1
C3	-0.961	-1.516	2.538	-20.8	-69.8	37.3
C4	-1.009	-0.245	1.890	-50.1	87.2	45.6
C5	-0.581	0.108	0.718	48.6	-40.8	-72.3
C6	0.113	-0.882	-0.192	-31.0	116.0	-11.7
C7	0.538	-0.552	-1.401	5.4	40.8	-41.1
O8	0.336	0.825	-2.004	-8.7	-69.6	82.5
C9	0.836	1.017	-3.176	47.3	-39.8	-104.6
C10	0.502	2.430	-3.636	55.8	18.7	50.4
O11	1.438	0.150	-3.894	-43.9	67.8	60.2
H12	0.542	-1.316	5.961	-18.2	-8.4	-43.4
H13	-2.008	-1.956	2.706	28.5	16.9	-6.7
H14	-0.434	-2.291	1.981	-0.8	4.1	-5.7
H15	-1.520	0.617	2.461	18.9	-36.5	-12.8
H16	-0.602	1.093	0.300	-8.4	9.9	4.7
H17	0.275	-1.838	0.049	12.9	-77.6	26.5
H18	1.079	-1.188	-2.085	-2.9	2.0	-0.7
H19	0.957	3.192	-2.868	-15.4	-34.1	-30.1
H20	-0.534	2.601	-3.567	-28.8	1.3	-7.0
H21	0.951	2.636	-4.583	-2.1	0.2	-13.9